A distorted molecule, calculated positions (Å) and forces (eV/Å, ±0.009). Atoms in the order of the SMILES, hydrogens last

COP(=O)(OC)OCNC(C)=O

Energy above the relaxed shape: 3.697 eV

C1: at (-3.182, 1.446, 0.914); force (-0.731, -5.504, 1.703)
O2: at (-1.969, 0.609, 1.137); force (-2.285, 0.582, 2.389)
P3: at (-1.119, 0.003, 0.023); force (-4.488, -2.232, -0.805)
O4: at (-0.981, 0.958, -0.991); force (1.069, 2.833, -4.271)
O5: at (-1.900, -1.342, -0.502); force (1.887, 1.784, 0.645)
C6: at (-2.119, -2.405, 0.460); force (4.364, -0.539, -4.563)
O7: at (0.076, -0.389, 0.778); force (3.220, -3.917, 2.440)
C8: at (1.228, 0.370, 1.126); force (0.527, 0.357, -2.401)
N9: at (1.846, 0.719, -0.154); force (5.281, -2.895, 2.473)
C10: at (3.013, 0.073, -0.655); force (-1.712, -5.287, 8.044)
C11: at (3.514, 0.401, -1.901); force (0.314, 1.578, -5.237)
O12: at (3.514, -0.902, 0.068); force (-1.435, 3.773, -2.562)
H13: at (-2.851, 2.176, 0.320); force (0.631, 2.925, -2.632)
H14: at (-3.997, 0.683, 0.381); force (1.786, 2.518, 1.717)
H15: at (-3.332, 1.817, 1.947); force (-0.853, -0.394, -0.912)
H16: at (-2.673, -3.040, -0.107); force (-1.926, -2.055, -1.056)
H17: at (-2.609, -1.969, 1.160); force (-2.876, 1.900, 5.262)
H18: at (-1.176, -2.917, 0.652); force (-0.101, 0.353, 0.680)
H19: at (0.726, 1.271, 1.455); force (0.990, 0.375, 1.172)
H20: at (1.988, -0.237, 1.754); force (-1.644, 1.222, -1.036)
H21: at (1.421, 1.175, -0.845); force (-2.956, 2.552, -2.571)
H22: at (2.553, 0.565, -2.655); force (2.685, -0.102, 1.636)
H23: at (4.127, 1.351, -1.771); force (-0.828, -0.998, -0.675)
H24: at (4.176, -0.429, -2.304); force (-0.920, 1.172, 0.560)